Bond dissociation enthalpy by substituent (computed, isolated molecules, 298.15 K, machine-learned potential, ±2 kJ/mol)

substituent,molecule,product,bond dissociation enthalpy (kJ/mol)
isopropenyl,C=C(C)C(=C=O)COC,C=C(C)[C]=C=O + [CH2]OC,347.4
H,COCC=C=O,[CH2]OC + [CH]=C=O,375.1
2-hydroxyethyl,COCC(=C=O)CCO,[CH2]OC + O=C=[C]CCO,375.6
allyl,C=CCC(=C=O)COC,C=CC[C]=C=O + [CH2]OC,368.7
methyl,COCC(C)=C=O,[CH2]OC + C[C]=C=O,363.8

substituent,molecule,product,bond dissociation enthalpy (kJ/mol)
chloromethyl,O=C(CCCl)NCC1CO1,O=[C]NCC1CO1 + [CH2]CCl,366.3
4-methoxyphenyl,COc1ccc(CC(=O)NCC2CO2)cc1,[CH2]c1ccc(OC)cc1 + O=[C]NCC1CO1,321.1
methoxymethyl,COCCC(=O)NCC1CO1,[CH2]COC + O=[C]NCC1CO1,375.8
4-methylphenyl,Cc1ccc(CC(=O)NCC2CO2)cc1,[CH2]c1ccc(C)cc1 + O=[C]NCC1CO1,321.4
methylthio,CSCC(=O)NCC1CO1,[CH2]SC + O=[C]NCC1CO1,342.3

substituent,molecule,product,bond dissociation enthalpy (kJ/mol)
tert-butyl,CC(=O)NN1CCC(C(C)(C)C)CC1=O,CC(=O)NN1[CH]CC(C(C)(C)C)CC1=O + [H],391.2
amino,CC(=O)NN1CCC(N)CC1=O,CC(=O)NN1[CH]CC(N)CC1=O + [H],387.4
methyl,CC(=O)NN1CCC(C)CC1=O,CC(=O)NN1[CH]CC(C)CC1=O + [H],390.8
mercapto,CC(=O)NN1CCC(S)CC1=O,CC(=O)NN1[CH]CC(S)CC1=O + [H],383.9
acetyl,CC(=O)NN1CCC(C(C)=O)CC1=O,CC(=O)NN1[CH]CC(C(C)=O)CC1=O + [H],389.9